**Bond lengths and angles (computed, gas phase, atoms numbered as in the SMILES, hydrogens last)**

**CS[C@@H]1CS[C@@H](/C=N/O)[C@H]2S[C@@H](CNC3CCCCC3)N[C@H]21**

bond: length (Å)
C1-S2: 1.804
S2-C3: 1.816
C3-C4: 1.522
C4-S5: 1.817
S5-C6: 1.832
C6-C7: 1.493
C7=N8: 1.273
N8-O9: 1.403
C6-C10: 1.532
C10-S11: 1.809
S11-C12: 1.859
C12-C13: 1.519
C13-N14: 1.452
N14-C15: 1.463
C15-C16: 1.527
C16-C17: 1.527
C17-C18: 1.525
C18-C19: 1.525
C19-C20: 1.526
C12-N21: 1.443
N21-C22: 1.451
C22-C3: 1.531
C22-C10: 1.548
C20-C15: 1.530
C1-H23: 1.089
C1-H24: 1.086
C1-H25: 1.088
C3-H26: 1.094
C4-H27: 1.091
C4-H28: 1.088
C6-H29: 1.089
C7-H30: 1.087
O9-H31: 0.960
C10-H32: 1.091
C12-H33: 1.092
C13-H34: 1.100
C13-H35: 1.091
N14-H36: 1.013
C15-H37: 1.101
C16-H38: 1.094
C16-H39: 1.093
C17-H40: 1.091
C17-H41: 1.092
C18-H42: 1.091
C18-H43: 1.095
C19-H44: 1.093
C19-H45: 1.091
C20-H46: 1.094
C20-H47: 1.090
N21-H48: 1.013
C22-H49: 1.093

angle: value (degrees)
C1-S2-C3: 100.9
S2-C3-C4: 108.1
S2-C3-C22: 113.1
C4-C3-C22: 110.3
C3-C4-S5: 112.2
C4-S5-C6: 101.1
S5-C6-C7: 110.2
S5-C6-C10: 109.5
C7-C6-C10: 115.5
C6-C7-N8: 118.4
C7-N8-O9: 110.5
C6-C10-S11: 113.4
C6-C10-C22: 115.4
S11-C10-C22: 104.1

**CS[C@@H]1CS[C@@H](/C=N\O)[C@H]2S[C@@H](CNC3CCCCC3)N[C@H]21**

bond: length (Å)
C1-S2: 1.802
S2-C3: 1.815
C3-C4: 1.521
C4-S5: 1.813
S5-C6: 1.819
C6-C7: 1.500
C7=N8: 1.276
N8-O9: 1.405
C6-C10: 1.527
C10-S11: 1.815
S11-C12: 1.843
C12-C13: 1.517
C13-N14: 1.455
N14-C15: 1.461
C15-C16: 1.523
C16-C17: 1.525
C17-C18: 1.525
C18-C19: 1.524
C19-C20: 1.526
C12-N21: 1.442
N21-C22: 1.465
C22-C3: 1.535
C22-C10: 1.560
C20-C15: 1.525
C1-H23: 1.087
C1-H24: 1.088
C1-H25: 1.088
C3-H26: 1.094
C4-H27: 1.091
C4-H28: 1.088
C6-H29: 1.090
C7-H30: 1.083
O9-H31: 0.960
C10-H32: 1.091
C12-H33: 1.091
C13-H34: 1.090
C13-H35: 1.098
N14-H36: 1.015
C15-H37: 1.104
C16-H38: 1.094
C16-H39: 1.093
C17-H40: 1.094
C17-H41: 1.091
C18-H42: 1.091
C18-H43: 1.094
C19-H44: 1.094
C19-H45: 1.091
C20-H46: 1.094
C20-H47: 1.091
N21-H48: 1.016
C22-H49: 1.092

angle: value (degrees)
C1-S2-C3: 98.4
S2-C3-C4: 109.8
S2-C3-C22: 113.8
C4-C3-C22: 111.8
C3-C4-S5: 113.0
C4-S5-C6: 100.6
S5-C6-C7: 107.9
S5-C6-C10: 113.9
C7-C6-C10: 110.8
C6-C7-N8: 125.8
C7-N8-O9: 111.4
C6-C10-S11: 113.8
C6-C10-C22: 114.8
S11-C10-C22: 106.8

**FC(F)(F)[C@@H]1C[C@H]1Cc1ccccc1**

bond: length (Å)
F1-C2: 1.342
C2-F3: 1.340
C2-F4: 1.341
C2-C5: 1.486
C5-C6: 1.503
C6-C7: 1.500
C7-C8: 1.518
C8-C9: 1.504
C9:C10: 1.395
C10:C11: 1.391
C11:C12: 1.390
C12:C13: 1.391
C13:C14: 1.391
C7-C5: 1.499
C14:C9: 1.395
C5-H15: 1.081
C6-H16: 1.079
C6-H17: 1.079
C7-H18: 1.082
C8-H19: 1.091
C8-H20: 1.091
C10-H21: 1.083
C11-H22: 1.081
C12-H23: 1.081
C13-H24: 1.081
C14-H25: 1.083

angle: value (degrees)
F1-C2-F3: 106.7
F1-C2-F4: 106.9
F1-C2-C5: 111.7
F3-C2-F4: 107.0
F3-C2-C5: 111.8
F4-C2-C5: 112.5
C2-C5-C6: 119.6
C2-C5-C7: 119.4
C6-C5-C7: 59.9
C5-C6-C7: 59.9
C6-C7-C8: 122.6
C6-C7-C5: 60.1
C8-C7-C5: 120.9
C7-C8-C9: 114.6

**O=C(O)C[C@@H]1C(=O)OC[C@@H]1c1ccc(Cl)cc1**

bond: length (Å)
O1=C2: 1.205
C2-O3: 1.344
C2-C4: 1.501
C4-C5: 1.513
C5-C6: 1.518
C6=O7: 1.196
C6-O8: 1.353
O8-C9: 1.440
C9-C10: 1.531
C10-C11: 1.508
C11:C12: 1.397
C12:C13: 1.390
C13:C14: 1.388
C14-Cl15: 1.730
C14:C16: 1.387
C16:C17: 1.390
C10-C5: 1.540
C17:C11: 1.395
O3-H18: 0.966
C4-H19: 1.091
C4-H20: 1.091
C5-H21: 1.094
C9-H22: 1.086
C9-H23: 1.090
C10-H24: 1.087
C12-H25: 1.082
C13-H26: 1.080
C16-H27: 1.080
C17-H28: 1.082

angle: value (degrees)
O1-C2-O3: 122.7
O1-C2-C4: 125.6
O3-C2-C4: 111.6
C2-C4-C5: 112.0
C4-C5-C6: 111.8
C4-C5-C10: 118.3
C6-C5-C10: 102.9
C5-C6-O7: 127.9
C5-C6-O8: 109.4
O7-C6-O8: 122.7
C6-O8-C9: 110.1
O8-C9-C10: 106.3
C9-C10-C11: 113.8
C9-C10-C5: 100.2

**O=C(O)C[C@@H]1C(=O)OC[C@H]1c1ccc(Cl)cc1**

bond: length (Å)
O1=C2: 1.203
C2-O3: 1.345
C2-C4: 1.505
C4-C5: 1.514
C5-C6: 1.519
C6=O7: 1.195
C6-O8: 1.352
O8-C9: 1.436
C9-C10: 1.532
C10-C11: 1.503
C11:C12: 1.393
C12:C13: 1.391
C13:C14: 1.386
C14-Cl15: 1.730
C14:C16: 1.390
C16:C17: 1.388
C10-C5: 1.529
C17:C11: 1.397
O3-H18: 0.966
C4-H19: 1.091
C4-H20: 1.090
C5-H21: 1.095
C9-H22: 1.091
C9-H23: 1.086
C10-H24: 1.089
C12-H25: 1.082
C13-H26: 1.080
C16-H27: 1.080
C17-H28: 1.083

angle: value (degrees)
O1-C2-O3: 122.8
O1-C2-C4: 126.0
O3-C2-C4: 111.1
C2-C4-C5: 113.5
C4-C5-C6: 112.8
C4-C5-C10: 118.1
C6-C5-C10: 102.9
C5-C6-O7: 127.4
C5-C6-O8: 109.4
O7-C6-O8: 123.2
C6-O8-C9: 110.3
O8-C9-C10: 106.0
C9-C10-C11: 114.6
C9-C10-C5: 100.7

**NCc1nc2c([nH]1)[C@@H](CN)[C@@H](C=O)CC2**

bond: length (Å)
N1-C2: 1.464
C2-C3: 1.492
C3:N4: 1.317
N4:C5: 1.379
C5:C6: 1.366
C6:N7: 1.374
C6-C8: 1.491
C8-C9: 1.526
C9-N10: 1.466
C8-C11: 1.542
C11-C12: 1.509
C12=O13: 1.209
C11-C14: 1.542
C14-C15: 1.534
N7:C3: 1.358
C15-C5: 1.489
N1-H16: 1.012
N1-H17: 1.010
C2-H18: 1.092
C2-H19: 1.091
N7-H20: 1.007
C8-H21: 1.098
C9-H22: 1.091
C9-H23: 1.096
N10-H24: 1.013
N10-H25: 1.011
C11-H26: 1.091
C12-H27: 1.105
C14-H28: 1.090
C14-H29: 1.092
C15-H30: 1.094
C15-H31: 1.090

angle: value (degrees)
N1-C2-C3: 110.0
C2-C3-N4: 125.9
C2-C3-N7: 122.0
N4-C3-N7: 112.1
C3-N4-C5: 104.9
N4-C5-C6: 110.5
N4-C5-C15: 126.0
C6-C5-C15: 123.4
C5-C6-N7: 105.5
C5-C6-C8: 127.2
N7-C6-C8: 127.3
C6-N7-C3: 107.0
C6-C8-C9: 113.2
C6-C8-C11: 107.7